Calculated reaction enthalpies from bond strengths (isolated molecules, 298.15 K, bond dissociation enthalpies in kJ/mol, from a machine-learned potential, ±2 kJ/mol)

COC(=O)c1nc[nH]n1 + chlorine (ClCl) → hydrogen chloride (Cl) + O=C(OCCl)c1nc[nH]n1; broken H-C in COC(=O)c1nc[nH]n1 415, Cl-Cl in chlorine (ClCl) 242; formed H-Cl in hydrogen chloride (Cl) 431, C-Cl in O=C(OCCl)c1nc[nH]n1 343; ΔH 657 - 774 = -117 kJ/mol